Computed positions (Å), relaxed molecules. Atoms in the order of the SMILES, hydrogens last

## CCN(C)/C=C\C(=O)O

| atom | x (Å) | y (Å) | z (Å) |
| --- | --- | --- | --- |
| C1 | -1.466 | -1.368 | -1.730 |
| C2 | -0.899 | -1.720 | -0.364 |
| N3 | -0.261 | -0.589 | 0.283 |
| C4 | -1.128 | 0.411 | 0.870 |
| C5 | 1.083 | -0.502 | 0.299 |
| C6 | 1.901 | 0.552 | 0.574 |
| C7 | 1.561 | 1.959 | 0.529 |
| O8 | 0.573 | 2.476 | 0.048 |
| O9 | 2.561 | 2.725 | 1.045 |
| H10 | -0.676 | -1.009 | -2.388 |
| H11 | -1.932 | -2.240 | -2.186 |
| H12 | -2.219 | -0.585 | -1.647 |
| H13 | -1.695 | -2.084 | 0.289 |
| H14 | -0.159 | -2.514 | -0.458 |
| H15 | -0.617 | 0.871 | 1.713 |
| H16 | -2.025 | -0.094 | 1.227 |
| H17 | -1.397 | 1.203 | 0.175 |
| H18 | 1.567 | -1.453 | 0.102 |
| H19 | 2.946 | 0.329 | 0.720 |
| H20 | 2.281 | 3.636 | 0.902 |

Double bonds: C5=C6, C7=O8

## N#C[C@H]1CC[C@H](CN)C1=O

| atom | x (Å) | y (Å) | z (Å) |
| --- | --- | --- | --- |
| N1 | -0.606 | 2.359 | -3.349 |
| C2 | -0.521 | 1.509 | -2.571 |
| C3 | -0.368 | 0.442 | -1.594 |
| C4 | 1.006 | -0.241 | -1.579 |
| C5 | 1.085 | -0.829 | -0.167 |
| C6 | 0.491 | 0.255 | 0.730 |
| C7 | -0.100 | -0.215 | 2.052 |
| N8 | -1.279 | -1.042 | 1.798 |
| C9 | -0.567 | 0.915 | -0.141 |
| O10 | -1.448 | 1.640 | 0.236 |
| H11 | -1.150 | -0.305 | -1.762 |
| H12 | 1.784 | 0.511 | -1.723 |
| H13 | 1.105 | -0.984 | -2.365 |
| H14 | 2.103 | -1.092 | 0.115 |
| H15 | 0.464 | -1.723 | -0.096 |
| H16 | 1.246 | 1.026 | 0.921 |
| H17 | -0.313 | 0.656 | 2.677 |
| H18 | 0.644 | -0.820 | 2.571 |
| H19 | -1.491 | -1.614 | 2.604 |
| H20 | -2.084 | -0.449 | 1.644 |

Double bond: C9=O10
Triple bond: N1#C2

## O=C/C=C/[C@H](O)Oc1ccccc1

| atom | x (Å) | y (Å) | z (Å) |
| --- | --- | --- | --- |
| O1 | 4.586 | 2.654 | -0.134 |
| C2 | 4.207 | 1.526 | -0.356 |
| C3 | 2.800 | 1.106 | -0.283 |
| C4 | 2.470 | -0.160 | -0.550 |
| C5 | 1.077 | -0.713 | -0.547 |
| O6 | 0.796 | -1.348 | -1.768 |
| O7 | 0.190 | 0.332 | -0.268 |
| C8 | -1.075 | 0.001 | 0.158 |
| C9 | -1.625 | -1.271 | 0.051 |
| C10 | -2.913 | -1.491 | 0.533 |
| C11 | -3.650 | -0.460 | 1.098 |
| C12 | -3.090 | 0.813 | 1.183 |
| C13 | -1.806 | 1.046 | 0.716 |
| H14 | 4.924 | 0.731 | -0.635 |
| H15 | 2.064 | 1.849 | -0.012 |
| H16 | 3.237 | -0.879 | -0.817 |
| H17 | 0.979 | -1.497 | 0.208 |
| H18 | 0.907 | -0.696 | -2.467 |
| H19 | -1.081 | -2.073 | -0.425 |
| H20 | -3.343 | -2.480 | 0.452 |
| H21 | -4.649 | -0.641 | 1.465 |
| H22 | -3.653 | 1.625 | 1.618 |
| H23 | -1.353 | 2.024 | 0.782 |

Double bonds: O1=C2, C3=C4
Aromatic bonds: C8:C9, C8:C13, C9:C10, C10:C11, C11:C12, C12:C13

## CP(C)[C@H]1C(=O)OC[C@H]1c1ccncc1

| atom | x (Å) | y (Å) | z (Å) |
| --- | --- | --- | --- |
| C1 | 2.873 | -0.187 | -1.909 |
| P2 | 1.731 | -0.660 | -0.552 |
| C3 | 0.419 | -1.484 | -1.534 |
| C4 | 1.013 | 1.021 | -0.195 |
| C5 | 0.159 | 1.697 | -1.253 |
| O6 | 0.225 | 1.608 | -2.444 |
| O7 | -0.759 | 2.495 | -0.647 |
| C8 | -0.571 | 2.472 | 0.778 |
| C9 | 0.151 | 1.161 | 1.078 |
| C10 | -0.786 | -0.006 | 1.270 |
| C11 | -0.390 | -1.098 | 2.039 |
| C12 | -1.239 | -2.192 | 2.154 |
| N13 | -2.435 | -2.270 | 1.567 |
| C14 | -2.813 | -1.216 | 0.839 |
| C15 | -2.036 | -0.077 | 0.660 |
| H16 | 2.360 | 0.347 | -2.708 |
| H17 | 3.319 | -1.098 | -2.308 |
| H18 | 3.678 | 0.430 | -1.512 |
| H19 | 0.052 | -0.854 | -2.343 |
| H20 | -0.406 | -1.788 | -0.892 |
| H21 | 0.862 | -2.386 | -1.958 |
| H22 | 1.894 | 1.664 | -0.078 |
| H23 | 0.035 | 3.332 | 1.063 |
| H24 | -1.551 | 2.547 | 1.240 |
| H25 | 0.781 | 1.255 | 1.960 |
| H26 | 0.571 | -1.103 | 2.533 |
| H27 | -0.942 | -3.049 | 2.746 |
| H28 | -3.784 | -1.288 | 0.368 |
| H29 | -2.408 | 0.727 | 0.040 |

Double bond: C5=O6
Aromatic bonds: C10:C11, C10:C15, C11:C12, C12:N13, N13:C14, C14:C15